A relaxed molecule, computed positions (Å). Atoms in no particular order

| atom | x (Å) | y (Å) | z (Å) |
| --- | --- | --- | --- |
| H1 | -2.048 | -1.138 | -1.812 |
| H2 | 0.814 | 0.760 | 1.381 |
| H3 | -2.241 | -1.476 | 3.499 |
| C4 | -1.505 | -0.356 | -1.281 |
| H5 | -2.511 | 1.660 | 0.508 |
| H6 | 2.765 | 1.097 | -2.048 |
| H7 | 3.643 | 0.328 | 0.658 |
| S8 | -1.655 | -1.768 | 1.148 |
| H9 | -1.841 | 0.601 | -1.691 |
| C10 | -0.018 | -0.501 | -1.516 |
| C11 | 0.431 | -1.472 | -2.281 |
| C12 | -2.190 | -0.954 | 2.559 |
| H13 | 2.765 | -0.586 | -1.483 |
| H14 | -2.870 | 1.033 | 3.046 |
| H15 | 0.553 | 1.468 | -0.987 |
| C16 | -1.860 | -0.364 | 0.176 |
| C17 | -2.320 | 0.681 | 0.927 |
| C18 | 2.437 | 0.429 | -1.255 |
| C19 | -2.512 | 0.346 | 2.296 |
| H20 | 1.423 | -0.817 | 0.837 |
| H21 | 2.826 | 1.870 | 0.344 |
| C22 | 0.943 | 0.452 | -0.870 |
| O23 | 0.829 | -2.330 | -2.965 |
| C24 | 1.379 | 0.247 | 0.606 |
| C25 | 2.768 | 0.791 | 0.209 |

Bonds of each atom but hydrogen, with their lengths:
C4: H1 1.090, H9 1.094, C10 1.512, C16 1.500
S8: C12 1.715, C16 1.720
C10: C4 1.512, C11 1.315, C22 1.500
C11: C10 1.315, O23 1.167
C12: H3 1.076, S8 1.715, C19 1.365
C16: C4 1.500, S8 1.720, C17 1.367
C17: H5 1.082, C16 1.367, C19 1.422
C18: H6 1.088, H13 1.091, C22 1.543, C25 1.544
C19: C12 1.365, H14 1.078, C17 1.422
C22: C10 1.500, H15 1.095, C18 1.543, C24 1.553
O23: C11 1.167
C24: H2 1.088, H20 1.090, C22 1.553, C25 1.544
C25: H7 1.087, C18 1.544, H21 1.089, C24 1.544

Double bonds: C10=C11, C11=O23
Aromatic bonds: S8:C12, S8:C16, C12:C19, C16:C17, C17:C19

SMILES: O=C=C(Cc1cccs1)C1CCC1

Atoms in the order of the SMILES: O23, C11, C10, C4, C16, C17, C19, C12, S8, C22, C18, C25, C24